Geometry and vibrations (calculated, gas phase, Å, at the energy minimum)

**CC(C)CC(=O)/C=C(/O)[C@H]1CO1, C9H14O3**

26
CC(C)CC(=O)/C=C(/O)[C@H]1CO1 C9H14O3
O -3.2857 -1.6120 -1.1451
C -1.1479 -2.6441 -1.0073
C 1.5702 1.6843 0.8047
H -0.1263 -2.4746 -1.3049
C -1.4922 -3.8945 -0.3304
C -0.2135 -0.0345 0.1732
H 1.9892 0.8899 1.4252
H 2.8013 3.2427 1.6698
C 1.7455 3.0183 1.5191
H -2.3064 0.5318 -0.1954
C -1.5870 -0.2716 -0.2733
C -2.0029 -1.4445 -0.7863
H 1.2576 3.0159 2.4941
C 2.3070 1.6885 -0.5291
H -0.3474 2.0781 -0.1173
H 2.2004 0.7345 -1.0417
C 0.0915 1.3852 0.6076
H 1.3142 3.8304 0.9301
H 1.9155 2.4767 -1.1764
O 0.6339 -0.9146 0.2265
H -0.7189 -4.6304 -0.1633
O -1.8425 -3.6924 -1.7075
H 3.3704 1.8770 -0.3824
H -2.3326 -3.9061 0.3517
H -3.3324 -2.4778 -1.5822
H -0.4610 1.5440 1.5407

Harmonic vibrations (cm^-1): 31, 39, 63, 97, 138, 181, 208, 229, 254, 263, 271, 313, 350, 386, 404, 428, 576, 614, 656, 694, 738, 779, 842, 848, 860, 900, 920, 932, 949, 982, 995, 1028, 1082, 1096, 1123, 1159, 1166, 1176, 1208, 1256, 1263, 1271, 1301, 1344, 1371, 1390, 1405, 1408, 1421, 1455, 1470, 1495, 1501, 1512, 1520, 1528, 1673, 1742, 3010, 3025, 3027, 3046, 3060, 3095, 3102, 3109, 3124, 3127, 3194, 3223, 3233, 3650
Zero-point energy: 576.2 kJ/mol
Entropy at 298.15 K (vibrations below 60 cm^-1 counted as 60): 472.0 J/(mol K)
Rotational constants (GHz): 2.386, 0.386, 0.358

**C#C[C@]1(S(=O)(=O)c2conn2)C[C@H]1[C@H](C)CNCc1ccccc1, C17H19N3O3S**

43
C#C[C@]1(S(=O)(=O)c2conn2)C[C@H]1[C@H](C)CNCc1ccccc1 C17H19N3O3S
C 1.4663 1.2891 -0.6055
H 0.7291 0.5787 -3.1064
C 1.2590 2.2898 0.5300
H -4.1880 -2.5760 -3.5355
C 0.2118 1.8327 1.5240
C 0.3348 2.1374 2.9759
H -0.1042 3.5319 -0.5941
C -2.1778 -2.8047 -2.8192
H 1.9659 1.8020 -1.4312
C 0.8072 3.6464 -0.0073
C -1.8521 -0.7738 2.9179
C -1.9636 -0.0521 -3.1242
C -0.9856 -2.1570 -2.5038
C -3.1533 -0.6947 -3.4394
C 1.5821 -1.7015 1.9677
C 0.3187 0.6817 2.5306
O 2.9123 0.5138 2.3192
O 1.3268 -3.8068 1.4812
H -3.9949 -0.1226 -3.8046
H -2.2562 -3.8761 -2.6980
H -0.5216 2.4574 3.5484
N 0.2006 0.7697 -1.1107
C 0.4070 -0.0710 -2.2890
N 1.3051 -3.0102 0.2762
H 1.2965 2.5066 3.3067
H -0.2138 0.1792 -0.3963
H 2.2112 2.4058 1.0457
H 2.1350 0.4855 -0.2781
H 1.5761 4.0732 -0.6504
C 1.4893 -2.9534 2.4772
H -0.1426 -2.7256 -2.1320
H 0.6137 4.3495 0.8030
C -0.8608 -0.1046 2.7650
H 1.5240 -3.3289 3.4835
C -3.2626 -2.0751 -3.2881
H 1.2015 -0.8122 -2.1282
C -0.8664 -0.7781 -2.6573
O 1.8083 -0.6206 4.2287
H -1.8770 1.0209 -3.2320
S 1.8083 -0.2115 2.8595
H -0.7960 1.8724 1.1280
N 1.4557 -1.8129 0.6029
H -2.7300 -1.3542 3.0599

Harmonic vibrations (cm^-1): 17, 25, 34, 44, 53, 59, 70, 73, 109, 125, 138, 155, 163, 182, 204, 225, 239, 265, 279, 298, 307, 339, 351, 358, 387, 400, 411, 434, 468, 495, 516, 565, 571, 602, 618, 622, 626, 629, 636, 670, 688, 708, 711, 762, 782, 826, 842, 862, 879, 893, 908, 921, 933, 945, 967, 987, 989, 1000, 1005, 1014, 1019, 1019, 1047, 1050, 1086, 1100, 1108, 1117, 1144, 1161, 1164, 1172, 1172, 1198, 1210, 1228, 1236, 1242, 1248, 1282, 1300, 1319, 1326, 1334, 1345, 1362, 1374, 1394, 1404, 1419, 1438, 1443, 1487, 1488, 1497, 1501, 1512, 1515, 1525, 1534, 1566, 1634, 1656, 2175, 2974, 3009, 3034, 3048, 3055, 3088, 3111, 3120, 3142, 3154, 3172, 3177, 3186, 3194, 3205, 3245, 3297, 3459, 3480
Zero-point energy: 891.7 kJ/mol
Entropy at 298.15 K (vibrations below 60 cm^-1 counted as 60): 667.8 J/(mol K)
Rotational constants (GHz): 0.321, 0.171, 0.138

**C#C[C@]1(S(=O)(=O)c2conn2)C[C@H]1[C@@H](C)CNCc1ccccc1, C17H19N3O3S**

43
C#C[C@]1(S(=O)(=O)c2conn2)C[C@H]1[C@@H](C)CNCc1ccccc1 C17H19N3O3S
C -1.0560 -0.8555 0.8275
C -2.5821 -0.9293 0.6778
H -1.6385 -2.6596 -0.3357
H -0.7393 -1.4827 1.6540
H 1.5580 -0.6064 1.2987
C 3.8283 0.0331 -0.9850
C -1.6435 -1.5810 -0.3260
H 1.1514 -0.0485 -1.5319
C 4.5977 0.3152 0.1417
O -7.0053 -0.8636 -0.8251
H -6.6107 0.2814 0.8505
H 4.4937 -0.3045 1.0236
C -6.2007 -0.1910 -0.0235
H 4.9831 2.5102 -3.0054
C 5.4958 1.3785 0.1443
C -3.3169 -1.7441 1.6038
S -3.4925 0.4826 0.1309
H 2.8474 -1.6203 -1.9249
O -2.7806 1.1040 -0.9402
H -4.4696 -3.0476 3.0575
H 0.2002 2.1820 1.8640
C -0.2425 0.4115 0.7009
N -4.9914 -0.9984 -1.6703
N -6.1581 -1.3790 -1.8912
H 3.3933 0.6246 -3.0023
H 6.3334 2.9983 -0.9886
C 5.6346 2.1739 -0.9868
N 1.4264 -0.6560 -0.7677
H -0.5861 0.9762 -0.1669
C -4.9409 -0.2462 -0.5184
H -1.5881 -1.0913 -1.2867
C 3.9783 0.8377 -2.1154
H -1.4343 1.5602 2.1067
C 4.8735 1.9003 -2.1197
C -3.9343 -2.4384 2.3720
H 3.0575 -1.7952 -0.1881
H 1.8227 0.9695 0.5642
H 6.0852 1.5841 1.0269
C -0.3956 1.2740 1.9491
C 1.2246 0.0519 0.4886
C 2.8097 -1.0824 -0.9771
H -0.0569 0.7303 2.8336
O -3.9311 1.2414 1.2607

Harmonic vibrations (cm^-1): 13, 18, 23, 33, 42, 50, 56, 72, 97, 122, 129, 152, 171, 174, 197, 222, 230, 247, 295, 308, 338, 348, 355, 372, 392, 407, 410, 453, 480, 488, 509, 529, 534, 555, 591, 608, 619, 628, 630, 683, 688, 710, 711, 765, 771, 782, 846, 860, 886, 892, 900, 909, 931, 951, 963, 976, 978, 987, 1005, 1010, 1018, 1028, 1043, 1049, 1083, 1095, 1108, 1126, 1145, 1150, 1166, 1167, 1175, 1198, 1206, 1225, 1232, 1232, 1253, 1282, 1307, 1319, 1332, 1343, 1348, 1364, 1369, 1389, 1408, 1423, 1442, 1455, 1482, 1487, 1488, 1502, 1505, 1510, 1519, 1531, 1567, 1633, 1652, 2175, 2974, 3024, 3030, 3040, 3077, 3091, 3106, 3126, 3139, 3156, 3160, 3167, 3185, 3195, 3207, 3256, 3295, 3460, 3495
Zero-point energy: 890.1 kJ/mol
Entropy at 298.15 K (vibrations below 60 cm^-1 counted as 60): 673.9 J/(mol K)
Rotational constants (GHz): 0.587, 0.087, 0.085